Calculated bonds broken and formed (isolated molecules, 298.15 K, bond dissociation enthalpies in kJ/mol, ±2 kJ/mol)

CC(=O)C1=CC(c2ccccc2)C1 + Cl -> CC(=O)C1=CC(c2cccc(Cl)c2)C1 + [H][H]
Broken: C-H in CC(=O)C1=CC(c2ccccc2)C1 471, Cl-H in Cl 431
Formed: C-Cl in CC(=O)C1=CC(c2cccc(Cl)c2)C1 405, H-H in [H][H] 435
ΔH = 902 - 840 = 62 kJ/mol